Reaction energies (calculated, isolated molecules, 298.15 K, ±2 to 4 kJ/mol):

reaction	type	heat of reaction (kJ/mol)	Gibbs energy of reaction (kJ/mol)
O=C(CF)OCCO + chlorine (ClCl) = O=C(CF)OC(Cl)CO + hydrogen chloride (Cl)	chlorination of a saturated carbon	-124	-120
O=C(CF)OCCO = O=CCOC(=O)CF + hydrogen ([H][H])	loss of hydrogen from the alcohol	85	50
O=C(CF)OCCO + water (O) = O=C(O)CF + ethylene glycol (OCCO)	hydrolysis of the C(=O)-O bond	16	12
O=C(CF)OCCO + methane (C) = CCF + O=COCCO	exchange of groups with methane	16	11
O=C(CF)OCCO = C=COC(=O)CF + water (O)	loss of water	39	-7
O=C(CF)OCCO + chlorine (ClCl) = O=C(CF)OCC(O)Cl + hydrogen chloride (Cl)	chlorination of a saturated carbon	-138	-132
O=C(CF)OCCO + methane (C) = CC(=O)OCCO + fluoromethane (CF)	exchange of groups with methane	0	-4
Sc1nccc(Cc2ccccc2)n1 + chlorine (ClCl) = Sc1ncc(Cl)c(Cc2ccccc2)n1 + hydrogen chloride (Cl)	chlorination of the aromatic ring	-116	-113
Sc1nccc(Cc2ccccc2)n1 + chlorine (ClCl) = Sc1nccc(Cc2ccc(Cl)cc2)n1 + hydrogen chloride (Cl)	chlorination of the aromatic ring	-123	-120
Sc1nccc(Cc2ccccc2)n1 + nitric acid (O[N+](=O)[O-]) = O=[N+]([O-])c1cccc(Cc2ccnc(S)n2)c1 + water (O)	nitration of the aromatic ring with nitric acid	-129	-121
Sc1nccc(Cc2ccccc2)n1 + nitric acid (O[N+](=O)[O-]) = O=[N+]([O-])c1cnc(S)nc1Cc1ccccc1 + water (O)	nitration of the aromatic ring with nitric acid	-106	-98
Sc1nccc(Cc2ccccc2)n1 + chlorine (ClCl) = Sc1nccc(C(Cl)c2ccccc2)n1 + hydrogen chloride (Cl)	chlorination of a saturated carbon	-113	-109
CC(=O)C1CCC(c2cccs2)C1 + nitric acid (O[N+](=O)[O-]) = CC(=O)C1CCC(c2cc([N+](=O)[O-])cs2)C1 + water (O)	nitration of the aromatic ring with nitric acid	-124	-117
CC(=O)C1CCC(c2cccs2)C1 + nitric acid (O[N+](=O)[O-]) = CC(=O)C1CCC(c2sccc2[N+](=O)[O-])C1 + water (O)	nitration of the aromatic ring with nitric acid	-124	-114
CC(=O)C1CCC(c2cccs2)C1 + hydroxylamine (NO) = CC(=NO)C1CCC(c2cccs2)C1 + water (O)	oxime formation	-44	-36
CC(=O)C1CCC(c2cccs2)C1 + chlorine (ClCl) = CC(=O)C1CC(Cl)C(c2cccs2)C1 + hydrogen chloride (Cl)	chlorination of a saturated carbon	-132	-127
CC(=O)C1CCC(c2cccs2)C1 + methanol (CO) = COC(C)(O)C1CCC(c2cccs2)C1	addition of methanol to the carbonyl group	-37	22
CC(=O)C1CCC(c2cccs2)C1 + chlorine (ClCl) = CC(=O)C1CCC(c2ccc(Cl)s2)C1 + hydrogen chloride (Cl)	chlorination of the aromatic ring	-107	-105
CC(=O)C1CCC(c2cccs2)C1 + chlorine (ClCl) = CC(=O)C1CCC(c2sccc2Cl)C1 + hydrogen chloride (Cl)	chlorination of the aromatic ring	-120	-116
CC(=O)C1CCC(c2cccs2)C1 + methane (C) = CC1CCC(c2cccs2)C1 + acetaldehyde (CC=O)	exchange of groups with methane	42	34
O=C1CC(Cc2ccccc2)CCN1C1CC1 + chlorine (ClCl) = O=C1CC(Cc2ccccc2)CC(Cl)N1C1CC1 + hydrogen chloride (Cl)	chlorination of a saturated carbon	-141	-137
O=C1CC(Cc2ccccc2)CCN1C1CC1 + nitric acid (O[N+](=O)[O-]) = O=C1CC(Cc2ccccc2[N+](=O)[O-])CCN1C1CC1 + water (O)	nitration of the aromatic ring with nitric acid	-118	-109
O=C1CC(Cc2ccccc2)CCN1C1CC1 + methane (C) = CC1CCN(C2CC2)C(=O)C1 + toluene (Cc1ccccc1)	exchange of groups with methane	14	0
O=C1CC(Cc2ccccc2)CCN1C1CC1 + chlorine (ClCl) = O=C1CC(Cc2ccccc2Cl)CCN1C1CC1 + hydrogen chloride (Cl)	chlorination of the aromatic ring	-125	-121
O=C1CC(Cc2ccccc2)CCN1C1CC1 + chlorine (ClCl) = O=C1CC(Cc2ccc(Cl)cc2)CCN1C1CC1 + hydrogen chloride (Cl)	chlorination of the aromatic ring	-121	-118
O=C1CC(Cc2ccccc2)CCN1C1CC1 + chlorine (ClCl) = O=C1C(Cl)C(Cc2ccccc2)CCN1C1CC1 + hydrogen chloride (Cl)	chlorination of a saturated carbon	-117	-113
O=C1CC(Cc2ccccc2)CCN1C1CC1 + hydrogen ([H][H]) = CCCN1CCC(Cc2ccccc2)CC1=O	opening of the three-membered ring with hydrogen	-158	-127
O=C1CC(Cc2ccccc2)CCN1C1CC1 + nitric acid (O[N+](=O)[O-]) = O=C1CC(Cc2ccc([N+](=O)[O-])cc2)CCN1C1CC1 + water (O)	nitration of the aromatic ring with nitric acid	-128	-121
CSc1nc(NC(C)=O)cc(C(C)(C)C)n1 + methane (C) = ethane (CC) + CSc1nc(NC(C)=O)cc(C(C)C)n1	exchange of groups with methane	16	9
CSc1nc(NC(C)=O)cc(C(C)(C)C)n1 + nitric acid (O[N+](=O)[O-]) = CSc1nc(NC(C)=O)c([N+](=O)[O-])c(C(C)(C)C)n1 + water (O)	nitration of the aromatic ring with nitric acid	-73	-63
CSc1nc(NC(C)=O)cc(C(C)(C)C)n1 + water (O) = acetic acid (CC(=O)O) + CSc1nc(N)cc(C(C)(C)C)n1	hydrolysis of the C(=O)-N bond	-1	-7
CSc1nc(NC(C)=O)cc(C(C)(C)C)n1 + chlorine (ClCl) = CSc1nc(NC(C)=O)cc(C(C)(C)CCl)n1 + hydrogen chloride (Cl)	chlorination of a saturated carbon	-122	-118
CSc1nc(NC(C)=O)cc(C(C)(C)C)n1 + chlorine (ClCl) = CSc1nc(NC(C)=O)c(Cl)c(C(C)(C)C)n1 + hydrogen chloride (Cl)	chlorination of the aromatic ring	-91	-84
CSc1nc(NC(C)=O)cc(C(C)(C)C)n1 + chlorine (ClCl) = CC(=O)Nc1cc(C(C)(C)C)nc(SCCl)n1 + hydrogen chloride (Cl)	chlorination of a saturated carbon	-114	-109
CSc1nc(NC(C)=O)cc(C(C)(C)C)n1 + hydrogen peroxide (OO) = CC(=O)Nc1cc(C(C)(C)C)nc(S(C)=O)n1 + water (O)	oxidation of the sulfur atom with hydrogen peroxide	-188	-183
CS(=O)(=O)c1nc(C(F)(F)F)c[nH]1 + chlorine (ClCl) = CS(=O)(=O)c1nc(C(F)(F)F)c(Cl)[nH]1 + hydrogen chloride (Cl)	chlorination of the aromatic ring	-96	-93
CS(=O)(=O)c1nc(C(F)(F)F)c[nH]1 + methane (C) = Cc1c[nH]c(S(C)(=O)=O)n1 + fluoroform (FC(F)F)	exchange of groups with methane	8	0
CS(=O)(=O)c1nc(C(F)(F)F)c[nH]1 + nitric acid (O[N+](=O)[O-]) = CS(=O)(=O)c1nc(C(F)(F)F)c([N+](=O)[O-])[nH]1 + water (O)	nitration of the aromatic ring with nitric acid	-79	-72
CS(=O)(=O)c1nc(C(F)(F)F)c[nH]1 + chlorine (ClCl) = O=S(=O)(CCl)c1nc(C(F)(F)F)c[nH]1 + hydrogen chloride (Cl)	chlorination of a saturated carbon	-94	-91
NC(C(=O)O)C(=O)NCS + water (O) = NC(C(=O)O)C(=O)O + NCS	hydrolysis of the C(=O)-N bond	38	33
NC(C(=O)O)C(=O)NCS + methylamine (CN) = CNC(=O)C(N)C(=O)NCS + water (O)	condensation of the acid with methylamine	-42	-39
NC(C(=O)O)C(=O)NCS + chlorine (ClCl) = NC(C(=O)O)C(=O)NC(S)Cl + hydrogen chloride (Cl)	chlorination of a saturated carbon	-106	-104
NC(C(=O)O)C(=O)NCS = NCC(=O)NCS + carbon dioxide (O=C=O)	loss of carbon dioxide	-14	-62
NC(C(=O)O)C(=O)NCS + methanol (CO) = COC(=O)C(N)C(=O)NCS + water (O)	esterification with methanol	-6	-4
NC(C(=O)O)C(=O)NCS + chlorine (ClCl) = NC(Cl)(C(=O)O)C(=O)NCS + hydrogen chloride (Cl)	chlorination of a saturated carbon	-107	-104
NC(C(=O)O)C(=O)NCS + methane (C) = alanine (CC(N)C(=O)O) + O=CNCS	exchange of groups with methane	51	37
NC(C(=O)O)C(=O)NCS + methane (C) = CC(N)C(=O)NCS + formic acid (O=CO)	exchange of groups with methane	42	31
N=CC=CC1CC1 + hydrogen chloride (Cl) = N=CC(Cl)CC1CC1	addition of hydrogen chloride to the C=C bond	-44	1
N=CC=CC1CC1 + 1,3-butadiene (C=CC=C) = N=CC1CC=CCC1C1CC1	Diels-Alder reaction with 1,3-butadiene	-150	-87
N=CC=CC1CC1 + methane (C) = C=N + CC=CC1CC1	exchange of groups with methane	49	41
N=CC=CC1CC1 + hydrogen ([H][H]) = NCC=CC1CC1	hydrogenation of the C=N bond	-77	-42
N=CC=CC1CC1 + chlorine (ClCl) = N=CC=CC1(Cl)CC1 + hydrogen chloride (Cl)	chlorination of a saturated carbon	-120	-117
N=CC=CC1CC1 + chlorine (ClCl) = N=CC=CC1CC1Cl + hydrogen chloride (Cl)	chlorination of a saturated carbon	-119	-117
N=CC=CC1CC1 + methane (C) = C=CC=N + methylcyclopropane (CC1CC1)	exchange of groups with methane	24	18
N=CC=CC1CC1 + hydrogen ([H][H]) = CC(C)C=CC=N	opening of the three-membered ring with hydrogen	-158	-125